## Proton affinities, calculated (isolated molecules, 298.15 K, from a machine-learned potential, ±2 kJ/mol)

### CC(=O)CC(C)CCc1ccccc1

ion formed	atom	proton affinity (kJ/mol)
CC(=[OH+])CC(C)CCc1ccccc1	O	870.4

### CC(=O)CC(C)CNC(C)=O

ion formed	atom	proton affinity (kJ/mol)
CC(=O)CC(C)CNC(C)=[OH+]	O	952.2
CC(=O)NCC(C)CC(C)=[OH+]	O	908.4

### CC(=O)CC(C)C[N+](=O)[O-]

ion formed	atom	proton affinity (kJ/mol)
CC(=[OH+])CC(C)C[N+](=O)[O-]	O	851.2

### CC(=O)NCC(C)CBr

ion formed	atom	proton affinity (kJ/mol)
CC(=[OH+])NCC(C)CBr	O	904.3

### CC(=O)NCC(C)CC(C)(C)C

ion formed	atom	proton affinity (kJ/mol)
CC(=[OH+])NCC(C)CC(C)(C)C	O	909.4

### CC(=O)NCC(C)CC(N)=O

ion formed	atom	proton affinity (kJ/mol)
CC(=[OH+])NCC(C)CC(N)=O	O	950.9
CC(=O)NCC(C)CC(N)=[OH+]	O	937.0

### CC(=O)NCC(C)CCN

ion formed	atom	proton affinity (kJ/mol)
CC(=O)NCC(C)CC[NH3+]	N	999.3
CC(=[OH+])NCC(C)CCN	O	958.4

### CC(=O)NCC(C)CCO

ion formed	atom	proton affinity (kJ/mol)
CC(=[OH+])NCC(C)CCO	O	936.0